# Conformers (calculated, isolated molecules, atoms numbered as in the SMILES, hydrogens last, from a machine-learned potential, ±0.4 kJ/mol)

## CN[C@H]1CS[C@H]2[C@H](CCC[C@H]2NC(=O)C2CCCC2)C1

conformer: shape | energy above the lowest (kJ/mol)
1: C1-N2-C3-C4 64°; C10-C11-N12-C13 -163°; C11-N12-C13-O14 11°; N12-C13-C15-C16 -146°; N2 on C3 equatorial; C11 on C6 equatorial; C8 on C7 axial; S5 on C6 axial; C20 on C7 equatorial; N12 on C11 equatorial | 0.00
2: C1-N2-C3-C4 170°; C10-C11-N12-C13 -77°; C11-N12-C13-O14 -4°; N12-C13-C15-C16 -105°; N2 on C3 equatorial; C11 on C6 equatorial; C8 on C7 axial; S5 on C6 axial; C20 on C7 equatorial; N12 on C11 equatorial | 0.27
3: C1-N2-C3-C4 -62°; C10-C11-N12-C13 -165°; C11-N12-C13-O14 11°; N12-C13-C15-C16 -149°; N2 on C3 equatorial; C11 on C6 equatorial; C8 on C7 axial; S5 on C6 axial; C20 on C7 equatorial; N12 on C11 equatorial | 5.46
4: C1-N2-C3-C4 -71°; C10-C11-N12-C13 -87°; C11-N12-C13-O14 2°; N12-C13-C15-C16 -158°; N2 on C3 equatorial; C11 on C6 equatorial; C8 on C7 axial; S5 on C6 axial; C20 on C7 equatorial; N12 on C11 equatorial | 8.71
5: C1-N2-C3-C4 167°; C10-C11-N12-C13 -148°; C11-N12-C13-O14 -172°; N12-C13-C15-C16 -168°; N2 on C3 equatorial; C11 on C6 equatorial; C8 on C7 axial; S5 on C6 axial; C20 on C7 equatorial; N12 on C11 equatorial | 18.11

## CN[C@H]1CS[C@H]2[C@@H](CCC[C@H]2NC(=O)C2CCCC2)C1

1: C1-N2-C3-C4 168°; C10-C11-N12-C13 -80°; C11-N12-C13-O14 12°; N12-C13-C15-C16 -159°; N2 on C3 equatorial; C11 on C6 equatorial; C8 on C7 equatorial; S5 on C6 equatorial; C20 on C7 equatorial; N12 on C11 axial | 0.00
2: C1-N2-C3-C4 -75°; C10-C11-N12-C13 -74°; C11-N12-C13-O14 6°; N12-C13-C15-C16 -101°; N2 on C3 equatorial; C11 on C6 equatorial; C8 on C7 equatorial; S5 on C6 equatorial; C20 on C7 equatorial; N12 on C11 axial | 6.96
3: C1-N2-C3-C4 -72°; C10-C11-N12-C13 -74°; C11-N12-C13-O14 9°; N12-C13-C15-C16 -52°; N2 on C3 equatorial; C11 on C6 equatorial; C8 on C7 equatorial; S5 on C6 equatorial; C20 on C7 equatorial; N12 on C11 axial | 12.15
4: C1-N2-C3-C4 61°; C10-C11-N12-C13 -77°; C11-N12-C13-O14 14°; N12-C13-C15-C16 -61° | 25.22
5: C1-N2-C3-C4 169°; C10-C11-N12-C13 -163°; C11-N12-C13-O14 9°; N12-C13-C15-C16 -87° | 31.02

## CN[C@H]1CS[C@H]2[C@@H](CCC[C@@H]2NC(=O)C2CCCC2)C1

1: C1-N2-C3-C4 76°; C10-C11-N12-C13 78°; C11-N12-C13-O14 -9°; N12-C13-C15-C16 -99°; N2 on C3 equatorial; C11 on C6 equatorial; C8 on C7 equatorial; S5 on C6 equatorial; C20 on C7 equatorial; N12 on C11 equatorial | 0.00
2: C1-N2-C3-C4 169°; C10-C11-N12-C13 80°; C11-N12-C13-O14 -10°; N12-C13-C15-C16 -97°; N2 on C3 equatorial; C11 on C6 equatorial; C8 on C7 equatorial; S5 on C6 equatorial; C20 on C7 equatorial; N12 on C11 equatorial | 1.94
3: C1-N2-C3-C4 76°; C10-C11-N12-C13 -68°; C11-N12-C13-O14 7°; N12-C13-C15-C16 -109°; N2 on C3 equatorial; C11 on C6 equatorial; C8 on C7 equatorial; S5 on C6 equatorial; C20 on C7 equatorial; N12 on C11 equatorial | 4.68
4: C1-N2-C3-C4 64°; C10-C11-N12-C13 -68°; C11-N12-C13-O14 5°; N12-C13-C15-C16 136°; N2 on C3 equatorial; C11 on C6 equatorial; C8 on C7 equatorial; S5 on C6 equatorial; C20 on C7 equatorial; N12 on C11 equatorial | 5.87
5: C1-N2-C3-C4 64°; C10-C11-N12-C13 82°; C11-N12-C13-O14 -12°; N12-C13-C15-C16 -84°; N2 on C3 equatorial; C11 on C6 equatorial; C8 on C7 equatorial; S5 on C6 equatorial; C20 on C7 equatorial; N12 on C11 equatorial | 6.82